Relaxed molecules: calculated positions (Å); atoms in no particular order

atom x y z
H1 1.095 0.158 -1.625
H2 -0.189 -1.484 1.202
C3 -1.250 0.190 0.175
O4 0.644 -0.627 -1.948
C5 0.755 0.476 0.809
H6 1.403 -2.009 -0.603
H7 0.176 3.037 1.085
H8 -1.588 0.251 -0.858
H9 1.765 0.632 1.162
O10 -0.596 2.579 0.743
H11 -2.092 0.022 0.844
C12 -0.307 1.271 0.608
C13 0.468 -1.491 -0.839
H14 -0.259 -2.240 -1.152
C15 -0.028 -0.764 0.396

Bonds of each atom but hydrogen, with their lengths:
C3: H8 1.089, H11 1.088, C12 1.498, C15 1.566
O4: H1 0.961, C13 1.417
C5: H9 1.081, C12 1.342, C15 1.524
O10: H7 0.961, C12 1.346
C12: C3 1.498, C5 1.342, O10 1.346
C13: O4 1.417, H6 1.095, H14 1.090, C15 1.516
C15: H2 1.093, C3 1.566, C5 1.524, C13 1.516

Double bond: C5=C12

SMILES: OC[C@H]1C=C(O)C1

Atoms in the order of the SMILES: O4, C13, C15, C5, C12, O10, C3

---

atom x y z
N1 -0.946 -0.042 -0.389
H2 -2.390 -1.062 2.316
O3 1.882 -0.788 0.652
H4 -1.079 1.670 0.789
O5 -1.332 1.708 -1.791
H6 -1.323 -1.969 -1.064
H7 0.904 1.897 -0.713
C8 -1.127 -1.465 -0.115
C9 3.324 0.710 -0.505
H10 3.647 1.702 -0.191
H11 -0.319 0.262 1.556
C12 -1.385 0.516 -1.539
C13 -0.394 0.835 0.635
H14 1.295 2.126 0.975
H15 -3.822 -1.373 0.415
C16 2.044 0.318 0.179
C17 0.969 1.379 0.244
H18 -2.633 -3.255 1.348
H19 4.098 -0.025 -0.304
H20 -1.795 -0.222 -2.243
Si21 -2.567 -1.810 1.056
H22 -0.192 -1.871 0.271
H23 3.141 0.757 -1.580

Bonds of each atom but hydrogen, with their lengths:
N1: C8 1.460, C12 1.352, C13 1.457
O3: C16 1.214
O5: C12 1.219
C8: N1 1.460, H6 1.092, Si21 1.888, H22 1.090
C9: H10 1.089, C16 1.503, H19 1.086, H23 1.091
C12: N1 1.352, O5 1.219, H20 1.099
C13: N1 1.457, H4 1.091, H11 1.087, C17 1.519
C16: O3 1.214, C9 1.503, C17 1.512
C17: H7 1.090, C13 1.519, H14 1.095, C16 1.512
Si21: H2 1.476, C8 1.888, H15 1.475, H18 1.476

Double bonds: O3=C16, O5=C12

SMILES: CC(=O)CCN(C=O)C[SiH3]

Atoms in the order of the SMILES: C9, C16, O3, C17, C13, N1, C12, O5, C8, Si21

---

atom x y z
H1 -3.267 -2.887 -1.618
Si2 2.386 2.355 -1.767
N3 -3.465 -2.553 0.400
C4 1.914 1.190 0.837
C5 -1.025 -1.152 0.230
H6 0.105 0.751 1.923
H7 0.642 2.701 -0.083
C8 -2.804 -2.424 -0.755
H9 -3.440 -2.099 2.403
C10 0.273 -0.408 0.115
H11 3.412 3.257 -1.205
C12 -1.704 -1.285 1.437
C13 1.229 1.828 -0.382
H14 -1.128 -1.675 -1.859
C15 0.875 0.202 1.377
C16 -2.904 -1.987 1.469
O17 -0.473 0.880 -1.829
H18 1.658 3.039 -2.846
H19 3.052 1.144 -2.288
H20 -1.313 -0.862 2.352
H21 2.811 0.644 0.532
C22 0.229 0.787 -0.855
H23 1.020 -1.081 -0.327
C24 -1.601 -1.748 -0.891
H25 2.218 1.928 1.576
H26 1.300 -0.543 2.048

Bonds of each atom but hydrogen, with their lengths:
Si2: H11 1.477, C13 1.880, H18 1.470, H19 1.477
N3: C8 1.337, C16 1.333
C4: C13 1.537, C15 1.532, H21 1.094, H25 1.088
C5: C10 1.501, C12 1.391, C24 1.394
C8: H1 1.083, N3 1.337, C24 1.387
C10: C5 1.501, C15 1.525, C22 1.540, H23 1.098
C12: C5 1.391, C16 1.391, H20 1.081
C13: Si2 1.880, C4 1.537, H7 1.094, C22 1.519
C15: C4 1.532, H6 1.092, C10 1.525, H26 1.089
C16: N3 1.333, H9 1.083, C12 1.391
O17: C22 1.204
C22: C10 1.540, C13 1.519, O17 1.204
C24: C5 1.394, C8 1.387, H14 1.080

Double bond: O17=C22
Aromatic bonds: N3:C8, N3:C16, C5:C12, C5:C24, C8:C24, C12:C16

C13 [C@H]: H7, Si2, C4 anticlockwise seen from C22

SMILES: O=C1[C@H]([SiH3])CC[C@H]1c1ccncc1

Atoms in the order of the SMILES: O17, C22, C13, Si2, C4, C15, C10, C5, C12, C16, N3, C8, C24

---

atom x y z
N1 1.768 -0.576 0.661
O2 -5.091 -1.623 -0.123
H3 2.837 -2.320 0.548
C4 0.823 0.265 1.388
H5 1.959 1.468 -2.880
C6 -1.279 -1.106 1.269
C7 -2.572 -1.326 0.819
H8 3.651 1.206 -0.276
C9 2.592 1.852 -2.090
O10 1.896 2.217 -0.895
O11 1.822 -2.167 2.299
C12 -0.592 0.057 0.909
H13 -0.792 -1.833 1.905
C14 2.752 1.069 -0.867
H15 -3.008 1.507 -1.002
C16 -1.210 0.998 0.089
C17 -2.507 0.792 -0.370
H18 1.145 -0.241 -1.313
H19 -3.125 -2.212 1.090
H20 1.112 1.306 1.259
C21 2.064 -0.257 -0.718
N22 -4.533 -0.592 -0.470
H23 3.372 2.536 -2.391
H24 -0.672 1.892 -0.194
C25 2.158 -1.758 1.206
H26 0.912 -0.005 2.436
O27 -5.032 0.264 -1.184
C28 -3.161 -0.368 0.007
H29 2.708 -1.044 -1.113

Bonds of each atom but hydrogen, with their lengths:
N1: C4 1.459, C21 1.446, C25 1.359
O2: N22 1.223
C4: N1 1.459, C12 1.508, H20 1.088, H26 1.086
C6: C7 1.387, C12 1.398, H13 1.082
C7: C6 1.387, H19 1.079, C28 1.387
C9: H5 1.083, O10 1.430, C14 1.461, H23 1.080
O10: C9 1.430, C14 1.432
O11: C25 1.214
C12: C4 1.508, C6 1.398, C16 1.393
C14: H8 1.085, C9 1.461, O10 1.432, C21 1.501
C16: C12 1.393, C17 1.391, H24 1.081
C17: H15 1.078, C16 1.391, C28 1.384
C21: N1 1.446, C14 1.501, H18 1.095, H29 1.091
N22: O2 1.223, O27 1.221, C28 1.470
C25: N1 1.359, H3 1.100, O11 1.214
O27: N22 1.221
C28: C7 1.387, C17 1.384, N22 1.470

Double bonds: O2=N22, O11=C25
Aromatic bonds: C6:C7, C6:C12, C7:C28, C12:C16, C16:C17, C17:C28

SMILES: O=CN(Cc1ccc([N+](=O)[O-])cc1)C[C@H]1CO1

Atoms in the order of the SMILES: O11, C25, N1, C4, C12, C6, C7, C28, N22, O2, O27, C17, C16, C21, C14, C9, O10